Acidities of CS(=O)(=O)CNC(=O)C(N)Br, calculated (gas phase, 298.15 K, from a machine-learned potential, ±0.5 kcal/mol)

ion formed	atom	deprotonation enthalpy (kcal/mol)
CS(=O)(=O)C[N-]C(=O)C(N)Br	N	331.8
CS(=O)(=O)[CH-]NC(=O)C(N)Br	C	355.6
[CH2-]S(=O)(=O)CNC(=O)C(N)Br	C	356.8